**Computed heats of reaction (gas phase, 298.15 K, ±1.8 to 5 kJ/mol)**

reaction: type | heat of reaction (kJ/mol)
FC(F)c1ccnnc1 + ClCl = FC(F)(Cl)c1ccnnc1 + Cl: chlorination of a saturated carbon | -120.9
FC(F)c1ccnnc1 + ClCl = FC(F)c1cnncc1Cl + Cl: chlorination of the aromatic ring | -113.6
FC(F)c1ccnnc1 + ClCl = FC(F)c1cnnc(Cl)c1 + Cl: chlorination of the aromatic ring | -119.6
FC(F)c1ccnnc1 + O[N+](=O)[O-] = O=[N+]([O-])c1nnccc1C(F)F + O: nitration of the aromatic ring with nitric acid | -96.6
FC(F)c1ccnnc1 + O[N+](=O)[O-] = O=[N+]([O-])c1cnncc1C(F)F + O: nitration of the aromatic ring with nitric acid | -92.5
FC(F)c1ccnnc1 + C = Cc1ccnnc1 + FCF: exchange of groups with methane | 11.3
COc1ccc(OC(C)=O)cc1 + C = CC + COc1ccc(OC=O)cc1: exchange of groups with methane | 42.1
COc1ccc(OC(C)=O)cc1 + ClCl = COc1ccc(OC(=O)CCl)cc1 + Cl: chlorination of a saturated carbon | -95.7
COc1ccc(OC(C)=O)cc1 + O[N+](=O)[O-] = COc1ccc(OC(C)=O)cc1[N+](=O)[O-] + O: nitration of the aromatic ring with nitric acid | -101.3
COc1ccc(OC(C)=O)cc1 + O[N+](=O)[O-] = COc1ccc(OC(C)=O)c([N+](=O)[O-])c1 + O: nitration of the aromatic ring with nitric acid | -113.3
COc1ccc(OC(C)=O)cc1 + ClCl = COc1ccc(OC(C)=O)c(Cl)c1 + Cl: chlorination of the aromatic ring | -119.8
COc1ccc(OC(C)=O)cc1 + O = CC(=O)O + COc1ccc(O)cc1: hydrolysis of the C(=O)-O bond | -5.0
COc1ccc(OC(C)=O)cc1 + ClCl = COc1ccc(OC(C)=O)cc1Cl + Cl: chlorination of the aromatic ring | -114.2
COc1ccc(OC(C)=O)cc1 + ClCl = CC(=O)Oc1ccc(OCCl)cc1 + Cl: chlorination of a saturated carbon | -126.5
Cc1ccc(CC(C)OC(=O)CC2CCC2)cc1 + ClCl = Cc1ccc(CC(C)(Cl)OC(=O)CC2CCC2)cc1 + Cl: chlorination of a saturated carbon | -122.4
Cc1ccc(CC(C)OC(=O)CC2CCC2)cc1 + ClCl = Cc1ccc(CC(C)OC(=O)CC2CCC2)c(Cl)c1 + Cl: chlorination of the aromatic ring | -126.2
Cc1ccc(CC(C)OC(=O)CC2CCC2)cc1 + ClCl = Cc1ccc(CC(C)OC(=O)CC2CCC2Cl)cc1 + Cl: chlorination of a saturated carbon | -134.8
Cc1ccc(CC(C)OC(=O)CC2CCC2)cc1 + C = CCC1CCC1 + Cc1ccc(CC(C)OC=O)cc1: exchange of groups with methane | 41.5
Cc1ccc(CC(C)OC(=O)CC2CCC2)cc1 + O[N+](=O)[O-] = Cc1ccc(CC(C)OC(=O)CC2CCC2)c([N+](=O)[O-])c1 + O: nitration of the aromatic ring with nitric acid | -124.7
Cc1ccc(CC(C)OC(=O)CC2CCC2)cc1 + O = Cc1ccc(CC(C)O)cc1 + O=C(O)CC1CCC1: hydrolysis of the C(=O)-O bond | 18.2
Cc1ccc(CC(C)OC(=O)CC2CCC2)cc1 + [H][H] = CCC(C)CC(=O)OC(C)Cc1ccc(C)cc1: opening of the four-membered ring with hydrogen | -150.0
Cc1ccc(CC(C)OC(=O)CC2CCC2)cc1 + [H][H] = CCCCCC(=O)OC(C)Cc1ccc(C)cc1: opening of the four-membered ring with hydrogen | -138.6
CCc1cccnc1C1CC1 + [H][H] = CCc1cccnc1C(C)C: opening of the three-membered ring with hydrogen | -147.3
CCc1cccnc1C1CC1 + ClCl = CCc1cccnc1C1CC1Cl + Cl: chlorination of a saturated carbon | -121.4
CCc1cccnc1C1CC1 + ClCl = CC(Cl)c1cccnc1C1CC1 + Cl: chlorination of a saturated carbon | -121.7
CCc1cccnc1C1CC1 + O[N+](=O)[O-] = CCc1ccc([N+](=O)[O-])nc1C1CC1 + O: nitration of the aromatic ring with nitric acid | -127.3
CCc1cccnc1C1CC1 + [H][H] = CCCc1ncccc1CC: opening of the three-membered ring with hydrogen | -143.8
CCc1cccnc1C1CC1 + O[N+](=O)[O-] = CCc1cc([N+](=O)[O-])cnc1C1CC1 + O: nitration of the aromatic ring with nitric acid | -124.9
CCc1cccnc1C1CC1 + ClCl = CCc1ccc(Cl)nc1C1CC1 + Cl: chlorination of the aromatic ring | -131.5
CCc1cccnc1C1CC1 + C = CC + Cc1cccnc1C1CC1: exchange of groups with methane | 9.9
C#CCSCO + ClCl = C#CCSC(O)Cl + Cl: chlorination of a saturated carbon | -126.8
C#CCSCO + C = C#CC + CSCO: exchange of groups with methane | 4.6
C#CCSCO = C#CCSC=O + [H][H]: loss of hydrogen from the alcohol | 51.5
C#CCSCO + C = C#C + CCSCO: exchange of groups with methane | 23.5
C#CCSCO + [H][H] = C=CCSCO: hydrogenation of the C#C bond to C=C | -178.2
C#CCSCO + ClCl = C#CC(Cl)SCO + Cl: chlorination of a saturated carbon | -102.4
C#CCSCO + OO = C#CCS(=O)CO + O: oxidation of the sulfur atom with hydrogen peroxide | -221.1
c1ccc(CNc2ccncc2)cc1 + O[N+](=O)[O-] = O=[N+]([O-])c1ccc(CNc2ccncc2)cc1 + O: nitration of the aromatic ring with nitric acid | -127.5
c1ccc(CNc2ccncc2)cc1 + C = CNc1ccncc1 + Cc1ccccc1: exchange of groups with methane | 16.6
c1ccc(CNc2ccncc2)cc1 + ClCl = Clc1cnccc1NCc1ccccc1 + Cl: chlorination of the aromatic ring | -127.3
c1ccc(CNc2ccncc2)cc1 + ClCl = Clc1ccc(CNc2ccncc2)cc1 + Cl: chlorination of the aromatic ring | -122.5
c1ccc(CNc2ccncc2)cc1 + O[N+](=O)[O-] = O=[N+]([O-])c1cc(NCc2ccccc2)ccn1 + O: nitration of the aromatic ring with nitric acid | -126.2
c1ccc(CNc2ccncc2)cc1 + ClCl = ClC(Nc1ccncc1)c1ccccc1 + Cl: chlorination of a saturated carbon | -133.1
CCNC(=O)c1cccc(C(F)(F)F)c1 + O[N+](=O)[O-] = CCNC(=O)c1cccc(C(F)(F)F)c1[N+](=O)[O-] + O: nitration of the aromatic ring with nitric acid | -81.3
CCNC(=O)c1cccc(C(F)(F)F)c1 + ClCl = O=C(NCCCl)c1cccc(C(F)(F)F)c1 + Cl: chlorination of a saturated carbon | -120.9
CCNC(=O)c1cccc(C(F)(F)F)c1 + C = CC + CNC(=O)c1cccc(C(F)(F)F)c1: exchange of groups with methane | 19.4
CCNC(=O)c1cccc(C(F)(F)F)c1 + ClCl = CCNC(=O)c1cccc(C(F)(F)F)c1Cl + Cl: chlorination of the aromatic ring | -97.4
CCNC(=O)c1cccc(C(F)(F)F)c1 + ClCl = CC(Cl)NC(=O)c1cccc(C(F)(F)F)c1 + Cl: chlorination of a saturated carbon | -130.2
CCNC(=O)c1cccc(C(F)(F)F)c1 + O = CCN + O=C(O)c1cccc(C(F)(F)F)c1: hydrolysis of the C(=O)-N bond | 26.2
CCNC(=O)c1cccc(C(F)(F)F)c1 + ClCl = CCNC(=O)c1cc(Cl)cc(C(F)(F)F)c1 + Cl: chlorination of the aromatic ring | -117.4
CCNC(=O)c1cccc(C(F)(F)F)c1 + C = CCNC=O + Cc1cccc(C(F)(F)F)c1: exchange of groups with methane | 32.6
CS(=O)(=O)COC(=O)NCCc1ccccc1 + ClCl = O=C(NCCc1ccccc1)OCS(=O)(=O)CCl + Cl: chlorination of a saturated carbon | -93.5
CS(=O)(=O)COC(=O)NCCc1ccccc1 + O[N+](=O)[O-] = CS(=O)(=O)COC(=O)NCCc1cccc([N+](=O)[O-])c1 + O: nitration of the aromatic ring with nitric acid | -127.4
CS(=O)(=O)COC(=O)NCCc1ccccc1 + ClCl = CS(=O)(=O)C(Cl)OC(=O)NCCc1ccccc1 + Cl: chlorination of a saturated carbon | -112.6
CS(=O)(=O)COC(=O)NCCc1ccccc1 + O[N+](=O)[O-] = CS(=O)(=O)COC(=O)NCCc1ccccc1[N+](=O)[O-] + O: nitration of the aromatic ring with nitric acid | -109.6
CS(=O)(=O)COC(=O)NCCc1ccccc1 + O = CS(=O)(=O)COC(=O)O + NCCc1ccccc1: hydrolysis of the C(=O)-N bond | 50.4
CS(=O)(=O)COC(=O)NCCc1ccccc1 + ClCl = CS(=O)(=O)COC(=O)NCCc1cccc(Cl)c1 + Cl: chlorination of the aromatic ring | -128.8
CS(=O)(=O)COC(=O)NCCc1ccccc1 + C = CCNC(=O)OCS(C)(=O)=O + Cc1ccccc1: exchange of groups with methane | 17.6
CS(=O)(=O)COC(=O)NCCc1ccccc1 + O = CS(=O)(=O)CO + O=C(O)NCCc1ccccc1: hydrolysis of the C(=O)-O bond | 2.3